## Calculated reaction energies (gas phase, 298.15 K, ±1.7 to 4 kJ/mol)

reaction: type | reaction enthalpy (kJ/mol) | ΔG (kJ/mol)
COC(=O)C1CCCC(N)C1 + O ⇌ NC1CCCC(C(=O)O)C1 + CO: reverse of the esterification with methanol | 20.4 | 15.4
NC1CCCCC1 + O=C=O ⇌ NC1CCCC(C(=O)O)C1: reverse of the loss of carbon dioxide | 22.2 | 66.5
CC1CCCC(N)C1 + O=CO ⇌ NC1CCCC(C(=O)O)C1 + C: reverse of the exchange of groups with methane | -37.4 | -29.8
NC1CCCC(C(=O)O)C1Cl + Cl ⇌ NC1CCCC(C(=O)O)C1 + ClCl: reverse of the chlorination of a saturated carbon | 132.4 | 129.4
NC1CCC(Cl)C(C(=O)O)C1 + Cl ⇌ NC1CCCC(C(=O)O)C1 + ClCl: reverse of the chlorination of a saturated carbon | 129.1 | 126.3
CNC(=O)C1CCCC(N)C1 + O ⇌ NC1CCCC(C(=O)O)C1 + CN: reverse of the condensation of the acid with methylamine | 26.2 | 24.6
[SiH3]OCCl + Cl ⇌ CO[SiH3] + ClCl: reverse of the chlorination of a saturated carbon | 131.1 | 128.4
CC + CSC(O)C(=O)OCOC=O ⇌ CSC(O)C(=O)OCOC(C)=O + C: reverse of the exchange of groups with methane | -51.3 | -45.3
CC(=O)OCOC(=O)C(O)S(C)=O + O ⇌ CSC(O)C(=O)OCOC(C)=O + OO: reverse of the oxidation of the sulfur atom with hydrogen peroxide | 210.8 | 204.5
CSC(O)(Cl)C(=O)OCOC(C)=O + Cl ⇌ CSC(O)C(=O)OCOC(C)=O + ClCl: reverse of the chlorination of a saturated carbon | 107.8 | 107.1
CC(=O)OCOC(=O)C(O)SCCl + Cl ⇌ CSC(O)C(=O)OCOC(C)=O + ClCl: reverse of the chlorination of a saturated carbon | 107.0 | 105.9
CC(=O)OCO + CSC(O)C(=O)O ⇌ CSC(O)C(=O)OCOC(C)=O + O: reverse of the hydrolysis of the C(=O)-O bond | 1.8 | 10.9
CC(=O)O + CSC(O)C(=O)OCO ⇌ CSC(O)C(=O)OCOC(C)=O + O: reverse of the hydrolysis of the C(=O)-O bond | 2.2 | 10.8
CC(=O)OCOC(C)=O + CSCO ⇌ CSC(O)C(=O)OCOC(C)=O + C: reverse of the exchange of groups with methane | -15.1 | 0.6
CSC(=O)C(=O)OCOC(C)=O + [H][H] ⇌ CSC(O)C(=O)OCOC(C)=O: reverse of the loss of hydrogen from the alcohol | -64.8 | -25.7
Nc1c(C2CC2)cccc1[N+](=O)[O-] + O ⇌ Nc1ccccc1C1CC1 + O[N+](=O)[O-]: reverse of the nitration of the aromatic ring with nitric acid | 137.1 | 129.8
Nc1cccc(Cl)c1C1CC1 + Cl ⇌ Nc1ccccc1C1CC1 + ClCl: reverse of the chlorination of the aromatic ring | 118.1 | 115.1
Nc1cc(Cl)ccc1C1CC1 + Cl ⇌ Nc1ccccc1C1CC1 + ClCl: reverse of the chlorination of the aromatic ring | 125.3 | 123.4
CC(C)c1ccccc1N ⇌ Nc1ccccc1C1CC1 + [H][H]: reverse of the opening of the three-membered ring with hydrogen | 146.9 | 112.6
Nc1ccccc1C1CC1Cl + Cl ⇌ Nc1ccccc1C1CC1 + ClCl: reverse of the chlorination of a saturated carbon | 121.6 | 119.9
Nc1ccccc1C1(Cl)CC1 + Cl ⇌ Nc1ccccc1C1CC1 + ClCl: reverse of the chlorination of a saturated carbon | 125.1 | 122.1
Nc1cccc([N+](=O)[O-])c1C1CC1 + O ⇌ Nc1ccccc1C1CC1 + O[N+](=O)[O-]: reverse of the nitration of the aromatic ring with nitric acid | 117.6 | 110.8
CCCc1ccccc1N ⇌ Nc1ccccc1C1CC1 + [H][H]: reverse of the opening of the three-membered ring with hydrogen | 146.4 | 114.8
CN + CSc1cccc(C)n1 ⇌ CSc1cccc(CN)n1 + C: reverse of the exchange of groups with methane | -18.3 | -8.9
CSc1cc(Cl)cc(CN)n1 + Cl ⇌ CSc1cccc(CN)n1 + ClCl: reverse of the chlorination of the aromatic ring | 122.8 | 120.8
CS(=O)c1cccc(CN)n1 + O ⇌ CSc1cccc(CN)n1 + OO: reverse of the oxidation of the sulfur atom with hydrogen peroxide | 204.4 | 197.9
CSc1cccc(C(N)Cl)n1 + Cl ⇌ CSc1cccc(CN)n1 + ClCl: reverse of the chlorination of a saturated carbon | 144.9 | 140.6
CSc1nc(CN)ccc1[N+](=O)[O-] + O ⇌ CSc1cccc(CN)n1 + O[N+](=O)[O-]: reverse of the nitration of the aromatic ring with nitric acid | 111.5 | 102.8
NCc1cccc(SCCl)n1 + Cl ⇌ CSc1cccc(CN)n1 + ClCl: reverse of the chlorination of a saturated carbon | 111.8 | 107.7
CSc1cc([N+](=O)[O-])cc(CN)n1 + O ⇌ CSc1cccc(CN)n1 + O[N+](=O)[O-]: reverse of the nitration of the aromatic ring with nitric acid | 117.7 | 111.8
CSc1ccc(Cl)c(CN)n1 + Cl ⇌ CSc1cccc(CN)n1 + ClCl: reverse of the chlorination of the aromatic ring | 117.8 | 116.4
NC(=O)c1cc(C(=O)NCF)ccc1Cl + Cl ⇌ NC(=O)c1cccc(C(=O)NCF)c1 + ClCl: reverse of the chlorination of the aromatic ring | 112.2 | 109.3
NC(=O)c1cccc(C(=O)O)c1 + NCF ⇌ NC(=O)c1cccc(C(=O)NCF)c1 + O: reverse of the hydrolysis of the C(=O)-N bond | -0.2 | 4.8
N + O=C(O)c1cccc(C(=O)NCF)c1 ⇌ NC(=O)c1cccc(C(=O)NCF)c1 + O: reverse of the hydrolysis of the C(=O)-N bond | -0.7 | -1.4
NC(=O)c1cccc(C(=O)NCF)c1Cl + Cl ⇌ NC(=O)c1cccc(C(=O)NCF)c1 + ClCl: reverse of the chlorination of the aromatic ring | 92.4 | 89.8
NC(=O)c1cccc(C(=O)NCF)c1[N+](=O)[O-] + O ⇌ NC(=O)c1cccc(C(=O)NCF)c1 + O[N+](=O)[O-]: reverse of the nitration of the aromatic ring with nitric acid | 89.2 | 81.5
NC(=O)c1ccc([N+](=O)[O-])c(C(=O)NCF)c1 + O ⇌ NC(=O)c1cccc(C(=O)NCF)c1 + O[N+](=O)[O-]: reverse of the nitration of the aromatic ring with nitric acid | 100.0 | 92.4
NC(=O)c1cccc(C(=O)NC(F)Cl)c1 + Cl ⇌ NC(=O)c1cccc(C(=O)NCF)c1 + ClCl: reverse of the chlorination of a saturated carbon | 122.1 | 119.1
Cc1cccc(C(N)=O)c1 + O=CNCF ⇌ NC(=O)c1cccc(C(=O)NCF)c1 + C: reverse of the exchange of groups with methane | -36.0 | -23.2
O=[N+]([O-])c1ccc(N2C=CNCC2O)cc1 ⇌ O=[N+]([O-])c1ccc(N2C=CNC=C2)cc1 + O: reverse of the addition of water to the C=C bond | 56.6 | 6.6
O=[N+]([O-])c1ccc(N2C=CNC(Br)C2)cc1 ⇌ O=[N+]([O-])c1ccc(N2C=CNC=C2)cc1 + Br: reverse of the addition of hydrogen bromide to the C=C bond | 74.7 | 26.6
O=[N+]([O-])c1ccc(N2C=CNC=C2)cc1Cl + Cl ⇌ O=[N+]([O-])c1ccc(N2C=CNC=C2)cc1 + ClCl: reverse of the chlorination of the aromatic ring | 92.4 | 90.1
O=[N+]([O-])c1ccc(N2C=CNCC2)cc1 ⇌ O=[N+]([O-])c1ccc(N2C=CNC=C2)cc1 + [H][H]: reverse of the hydrogenation of the C=C bond | 108.5 | 70.9
O=[N+]([O-])c1ccc(N2C=CNCC2Br)cc1 ⇌ O=[N+]([O-])c1ccc(N2C=CNC=C2)cc1 + Br: reverse of the addition of hydrogen bromide to the C=C bond | 71.5 | 24.0
Nc1ccc(N2C=CNC=C2)cc1 + 2 O ⇌ O=[N+]([O-])c1ccc(N2C=CNC=C2)cc1 + 3 [H][H]: reverse of the reduction of the nitro group with hydrogen | 434.6 | 423.4
O=[N+]([O-])c1ccc(N2C=CNC=C2)c([N+](=O)[O-])c1 + O ⇌ O=[N+]([O-])c1ccc(N2C=CNC=C2)cc1 + O[N+](=O)[O-]: reverse of the nitration of the aromatic ring with nitric acid | 91.6 | 85.2
O=[N+]([O-])c1ccc(N2C=CNC(Cl)C2)cc1 ⇌ O=[N+]([O-])c1ccc(N2C=CNC=C2)cc1 + Cl: reverse of the addition of hydrogen chloride to the C=C bond | 64.8 | 17.3
CC(C)C(Cl)(CCC(=O)O)N=O + Cl ⇌ CC(C)C(CCC(=O)O)N=O + ClCl: reverse of the chlorination of a saturated carbon | 122.5 | 117.8
COC(=O)CCC(N=O)C(C)C + O ⇌ CC(C)C(CCC(=O)O)N=O + CO: reverse of the esterification with methanol | 20.9 | 15.2
CNC(=O)CCC(N=O)C(C)C + O ⇌ CC(C)C(CCC(=O)O)N=O + CN: reverse of the condensation of the acid with methylamine | 26.3 | 23.2
CCC(N=O)C(C)C + O=C=O ⇌ CC(C)C(CCC(=O)O)N=O: reverse of the loss of carbon dioxide | 25.9 | 72.1
CC(CCl)C(CCC(=O)O)N=O + Cl ⇌ CC(C)C(CCC(=O)O)N=O + ClCl: reverse of the chlorination of a saturated carbon | 112.1 | 110.6
CCCC(N=O)C(C)C + O=CO ⇌ CC(C)C(CCC(=O)O)N=O + C: reverse of the exchange of groups with methane | -42.7 | -32.7
CC(C)C(C)N=O + CCC(=O)O ⇌ CC(C)C(CCC(=O)O)N=O + C: reverse of the exchange of groups with methane | -10.3 | 2.0
ClCCC1CCCCC1C1CC1 ⇌ C=CC1CCCCC1C1CC1 + Cl: reverse of the addition of hydrogen chloride to the C=C bond | 58.6 | 14.5
C=CC1CC(Cl)CCC1C1CC1 + Cl ⇌ C=CC1CCCCC1C1CC1 + ClCl: reverse of the chlorination of a saturated carbon | 135.3 | 133.2
BrCC(Br)C1CCCCC1C1CC1 ⇌ C=CC1CCCCC1C1CC1 + BrBr: reverse of the addition of bromine to the C=C bond | 120.0 | 68.9
C1=CCC(C2CCCCC2C2CC2)CC1 ⇌ C=CC1CCCCC1C1CC1 + C=CC=C: reverse of the Diels-Alder reaction with 1,3-butadiene | 153.0 | 88.2
BrCCC1CCCCC1C1CC1 ⇌ C=CC1CCCCC1C1CC1 + Br: reverse of the addition of hydrogen bromide to the C=C bond | 70.6 | 23.7
C=CC1CCCCC1(Cl)C1CC1 + Cl ⇌ C=CC1CCCCC1C1CC1 + ClCl: reverse of the chlorination of a saturated carbon | 137.0 | 131.7
C=CC1CCCCC1CCC ⇌ C=CC1CCCCC1C1CC1 + [H][H]: reverse of the opening of the three-membered ring with hydrogen | 148.0 | 116.9
OCCC1CCCCC1C1CC1 ⇌ C=CC1CCCCC1C1CC1 + O: reverse of the addition of water to the C=C bond | 25.8 | -22.2
C[Si](C)(CCl)C1NCC2NCCC2O1 + Cl ⇌ C[Si](C)(C)C1NCC2NCCC2O1 + ClCl: reverse of the chlorination of a saturated carbon | 89.8 | 86.5
C[Si](C)(C)C1NC(Cl)C2NCCC2O1 + Cl ⇌ C[Si](C)(C)C1NCC2NCCC2O1 + ClCl: reverse of the chlorination of a saturated carbon | 116.9 | 113.9
CCc1ccccc1 + COCNC=O ⇌ COCNC(=O)Cc1ccccc1 + C: reverse of the exchange of groups with methane | -46.5 | -34.2
COCNC(C)=O + Cc1ccccc1 ⇌ COCNC(=O)Cc1ccccc1 + C: reverse of the exchange of groups with methane | -13.8 | 1.9
O=C(Cc1ccccc1)NCOCCl + Cl ⇌ COCNC(=O)Cc1ccccc1 + ClCl: reverse of the chlorination of a saturated carbon | 129.3 | 126.5
COCNC(=O)C(Cl)c1ccccc1 + Cl ⇌ COCNC(=O)Cc1ccccc1 + ClCl: reverse of the chlorination of a saturated carbon | 113.3 | 108.7
COCNC(=O)Cc1ccccc1Cl + Cl ⇌ COCNC(=O)Cc1ccccc1 + ClCl: reverse of the chlorination of the aromatic ring | 125.3 | 120.7
COCNC(=O)Cc1ccc([N+](=O)[O-])cc1 + O ⇌ COCNC(=O)Cc1ccccc1 + O[N+](=O)[O-]: reverse of the nitration of the aromatic ring with nitric acid | 124.5 | 116.9
COCN + O=C(O)Cc1ccccc1 ⇌ COCNC(=O)Cc1ccccc1 + O: reverse of the hydrolysis of the C(=O)-N bond | -25.5 | -17.9
COCNC(=O)Cc1ccc(Cl)cc1 + Cl ⇌ COCNC(=O)Cc1ccccc1 + ClCl: reverse of the chlorination of the aromatic ring | 120.2 | 116.3
Clc1ccc(C(Cl)c2ccccc2)nc1 + Cl ⇌ Clc1ccc(Cc2ccccc2)nc1 + ClCl: reverse of the chlorination of a saturated carbon | 115.4 | 112.3
Clc1ccc(Cc2ccccc2)nc1Cl + Cl ⇌ Clc1ccc(Cc2ccccc2)nc1 + ClCl: reverse of the chlorination of the aromatic ring | 121.5 | 117.9
O=[N+]([O-])c1ccc(Cc2ccc(Cl)cn2)cc1 + O ⇌ Clc1ccc(Cc2ccccc2)nc1 + O[N+](=O)[O-]: reverse of the nitration of the aromatic ring with nitric acid | 129.1 | 122.4
Clc1cnc(Cc2ccccc2)c(Cl)c1 + Cl ⇌ Clc1ccc(Cc2ccccc2)nc1 + ClCl: reverse of the chlorination of the aromatic ring | 118.9 | 115.2
O=[N+]([O-])c1ccccc1Cc1ccc(Cl)cn1 + O ⇌ Clc1ccc(Cc2ccccc2)nc1 + O[N+](=O)[O-]: reverse of the nitration of the aromatic ring with nitric acid | 120.9 | 112.8